Bond dissociation enthalpies, computed (gas phase, 298.15 K, some bonds left out, machine-learned potential, ±0.02 eV):

CCC=CC(=O)CC(=O)O

| bond | radicals formed | bond dissociation enthalpy (eV) |
| --- | --- | --- |
| C-C | [CH3] (methyl radical) + [CH2]C=CC(=O)CC(=O)O | 3.183 |
| C-C | [CH2]C (ethyl radical) + [CH]=CC(=O)CC(=O)O | 4.441 |
| C-C | [CH]=CCC + O=[C]CC(=O)O | 4.310 |
| C-C | CCC=C[C]=O + [CH2]C(=O)O | 3.393 |
| C-C | [CH2]C(=O)C=CCC + O=[C]O | 3.723 |
| C-O | CCC=CC(=O)C[C]=O + [OH] (hydroxyl radical) | 4.764 |
| C-H | [CH2]CC=CC(=O)CC(=O)O + [H] (hydrogen atom) | 4.427 |
| C-H | CC[C]=CC(=O)CC(=O)O + [H] (hydrogen atom) | 4.654 |
| C-H | CCC=[C]C(=O)CC(=O)O + [H] (hydrogen atom) | 4.763 |
| C-H | CCC=CC(=O)[CH]C(=O)O + [H] (hydrogen atom) | 3.937 |
| O-H | CCC=CC(=O)CC([O])=O + [H] (hydrogen atom) | 4.804 |

CCC=CC(=O)CC(C)(C)C

| bond | radicals formed | bond dissociation enthalpy (eV) |
| --- | --- | --- |
| C-C | [CH3] (methyl radical) + [CH2]C=CC(=O)CC(C)(C)C | 3.138 |
| C-C | [CH2]C (ethyl radical) + [CH]=CC(=O)CC(C)(C)C | 4.372 |
| C-C | [CH]=CCC + CC(C)(C)C[C]=O | 4.162 |
| C-C | CCC=C[C]=O + [CH2]C(C)(C)C | 3.586 |
| C-C | [CH2]C(=O)C=CCC + C[C](C)C (tert-butyl radical) | 3.480 |
| C-C | CCC=CC(=O)C[C](C)C + [CH3] (methyl radical) | 3.736 |
| C-H | [CH2]CC=CC(=O)CC(C)(C)C + [H] (hydrogen atom) | 4.436 |
| C-H | C[CH]C=CC(=O)CC(C)(C)C + [H] (hydrogen atom) | 3.547 |
| C-H | CC[C]=CC(=O)CC(C)(C)C + [H] (hydrogen atom) | 4.641 |
| C-H | CCC=[C]C(=O)CC(C)(C)C + [H] (hydrogen atom) | 4.707 |
| C-H | CCC=CC(=O)[CH]C(C)(C)C + [H] (hydrogen atom) | 3.983 |
| C-H | [CH2]C(C)(C)CC(=O)C=CCC + [H] (hydrogen atom) | 4.439 |

CCC=CC(=O)CC(C)C

| bond | radicals formed | bond dissociation enthalpy (eV) |
| --- | --- | --- |
| C-C | [CH3] (methyl radical) + [CH2]C=CC(=O)CC(C)C | 3.142 |
| C-C | [CH2]C (ethyl radical) + [CH]=CC(=O)CC(C)C | 4.366 |
| C-C | [CH]=CCC + CC(C)C[C]=O | 4.201 |
| C-C | CCC=C[C]=O + [CH2]C(C)C | 3.611 |
| C-C | [CH2]C(=O)C=CCC + C[CH]C (isopropyl radical) | 3.566 |
| C-C | C[CH]CC(=O)C=CCC + [CH3] (methyl radical) | 3.835 |
| C-H | [CH2]CC=CC(=O)CC(C)C + [H] (hydrogen atom) | 4.416 |
| C-H | C[CH]C=CC(=O)CC(C)C + [H] (hydrogen atom) | 3.531 |
| C-H | CC[C]=CC(=O)CC(C)C + [H] (hydrogen atom) | 4.643 |
| C-H | CCC=[C]C(=O)CC(C)C + [H] (hydrogen atom) | 4.745 |
| C-H | CCC=CC(=O)[CH]C(C)C + [H] (hydrogen atom) | 3.972 |
| C-H | CCC=CC(=O)C[C](C)C + [H] (hydrogen atom) | 4.192 |
| C-H | [CH2]C(C)CC(=O)C=CCC + [H] (hydrogen atom) | 4.419 |

CCC=CC(=O)CC(N)=O

| bond | radicals formed | bond dissociation enthalpy (eV) |
| --- | --- | --- |
| C-C | [CH3] (methyl radical) + [CH2]C=CC(=O)CC(N)=O | 3.176 |
| C-C | [CH2]C (ethyl radical) + [CH]=CC(=O)CC(N)=O | 4.402 |
| C-C | [CH]=CCC + NC(=O)C[C]=O | 4.297 |
| C-C | CCC=C[C]=O + [CH2]C(N)=O | 3.510 |
| C-C | [CH2]C(=O)C=CCC + N[C]=O | 3.581 |
| C-N | CCC=CC(=O)C[C]=O + [NH2] (amino radical) | 4.395 |
| C-H | [CH2]CC=CC(=O)CC(N)=O + [H] (hydrogen atom) | 4.428 |
| C-H | C[CH]C=CC(=O)CC(N)=O + [H] (hydrogen atom) | 3.543 |
| C-H | CC[C]=CC(=O)CC(N)=O + [H] (hydrogen atom) | 4.647 |
| C-H | CCC=[C]C(=O)CC(N)=O + [H] (hydrogen atom) | 4.742 |
| C-H | CCC=CC(=O)[CH]C(N)=O + [H] (hydrogen atom) | 3.939 |
| N-H | CCC=CC(=O)CC([NH])=O + [H] (hydrogen atom) | 4.952 |

CCC=CC(=O)CCO

| bond | radicals formed | bond dissociation enthalpy (eV) |
| --- | --- | --- |
| C-C | [CH3] (methyl radical) + [CH2]C=CC(=O)CCO | 3.148 |
| C-C | [CH2]C (ethyl radical) + [CH]=CC(=O)CCO | 4.404 |
| C-C | [CH]=CCC + O=[C]CCO | 4.275 |
| C-C | CCC=C[C]=O + [CH2]CO | 3.721 |
| C-C | [CH2]C(=O)C=CCC + [CH2]O | 3.616 |
| C-O | [CH2]CC(=O)C=CCC + [OH] (hydroxyl radical) | 4.180 |
| C-H | [CH2]CC=CC(=O)CCO + [H] (hydrogen atom) | 4.419 |
| C-H | C[CH]C=CC(=O)CCO + [H] (hydrogen atom) | 3.553 |
| C-H | CC[C]=CC(=O)CCO + [H] (hydrogen atom) | 4.648 |
| C-H | CCC=[C]C(=O)CCO + [H] (hydrogen atom) | 4.761 |
| C-H | CCC=CC(=O)[CH]CO + [H] (hydrogen atom) | 4.048 |
| C-H | CCC=CC(=O)C[CH]O + [H] (hydrogen atom) | 4.119 |
| O-H | CCC=CC(=O)CC[O] + [H] (hydrogen atom) | 4.666 |

CCC=CC(=O)CN(C)C

| bond | radicals formed | bond dissociation enthalpy (eV) |
| --- | --- | --- |
| C-C | [CH3] (methyl radical) + [CH2]C=CC(=O)CN(C)C | 3.126 |
| C-C | [CH2]C (ethyl radical) + [CH]=CC(=O)CN(C)C | 4.391 |
| C-C | [CH]=CCC + CN(C)C[C]=O | 4.159 |
| C-C | CCC=C[C]=O + [CH2]N(C)C | 3.215 |
| C-N | [CH2]C(=O)C=CCC + C[N]C | 3.166 |
| C-N | CCC=CC(=O)C[N]C + [CH3] (methyl radical) | 3.436 |
| C-H | [CH2]CC=CC(=O)CN(C)C + [H] (hydrogen atom) | 4.426 |
| C-H | C[CH]C=CC(=O)CN(C)C + [H] (hydrogen atom) | 3.531 |
| C-H | CC[C]=CC(=O)CN(C)C + [H] (hydrogen atom) | 4.675 |
| C-H | CCC=[C]C(=O)CN(C)C + [H] (hydrogen atom) | 4.732 |
| C-H | CCC=CC(=O)[CH]N(C)C + [H] (hydrogen atom) | 3.327 |
| C-H | [CH2]N(C)CC(=O)C=CCC + [H] (hydrogen atom) | 4.057 |

CCC=CC(=O)CNC(C)=O

| bond | radicals formed | bond dissociation enthalpy (eV) |
| --- | --- | --- |
| C-C | [CH3] (methyl radical) + [CH2]C=CC(=O)CNC(C)=O | 3.150 |
| C-C | [CH2]C (ethyl radical) + [CH]=CC(=O)CNC(C)=O | 4.423 |
| C-C | [CH]=CCC + CC(=O)NC[C]=O | 4.357 |
| C-C | CCC=C[C]=O + [CH2]NC(C)=O | 3.407 |
| C-N | [CH2]C(=O)C=CCC + CC([NH])=O | 3.975 |
| C-N | CCC=CC(=O)C[NH] + C[C]=O (acetyl radical) | 4.240 |
| C-C | CCC=CC(=O)CN[C]=O + [CH3] (methyl radical) | 3.862 |
| C-H | [CH2]CC=CC(=O)CNC(C)=O + [H] (hydrogen atom) | 4.433 |
| C-H | CC[C]=CC(=O)CNC(C)=O + [H] (hydrogen atom) | 4.657 |
| C-H | CCC=[C]C(=O)CNC(C)=O + [H] (hydrogen atom) | 4.779 |
| C-H | CCC=CC(=O)[CH]NC(C)=O + [H] (hydrogen atom) | 3.496 |
| N-H | CCC=CC(=O)C[N]C(C)=O + [H] (hydrogen atom) | 4.806 |
| C-H | [CH2]C(=O)NCC(=O)C=CCC + [H] (hydrogen atom) | 4.275 |

CCC=CC(=O)CO

| bond | radicals formed | bond dissociation enthalpy (eV) |
| --- | --- | --- |
| C-C | [CH3] (methyl radical) + [CH2]C=CC(=O)CO | 3.154 |
| C-C | [CH2]C (ethyl radical) + [CH]=CC(=O)CO | 4.408 |
| C-C | [CH]=CCC + O=[C]CO | 4.359 |
| C-C | CCC=C[C]=O + [CH2]O | 3.564 |
| C-O | [CH2]C(=O)C=CCC + [OH] (hydroxyl radical) | 3.925 |
| C-H | [CH2]CC=CC(=O)CO + [H] (hydrogen atom) | 4.441 |
| C-H | C[CH]C=CC(=O)CO + [H] (hydrogen atom) | 3.513 |
| C-H | CC[C]=CC(=O)CO + [H] (hydrogen atom) | 4.661 |
| C-H | CCC=[C]C(=O)CO + [H] (hydrogen atom) | 4.772 |
| C-H | CCC=CC(=O)[CH]O + [H] (hydrogen atom) | 3.474 |
| O-H | CCC=CC(=O)C[O] + [H] (hydrogen atom) | 4.696 |